Relaxed molecules: calculated positions (Å); atoms in the order of the SMILES, hydrogens last

Positions:
C1 2.097 -2.077 3.636
C2 1.641 -1.143 2.803
C3 1.432 -1.383 1.344
S4 0.007 -0.441 0.779
C5 -0.276 -1.166 -0.787
C6 -1.130 -0.727 -1.725
C7 -2.000 0.446 -1.700
C8 -2.416 1.006 -2.912
C9 -3.225 2.131 -2.909
N10 -3.662 2.731 -1.797
C11 -3.282 2.184 -0.641
C12 -2.468 1.062 -0.535
S13 3.004 -1.025 0.428
C14 3.125 0.723 0.805
O15 2.698 -1.122 -1.017
H16 2.265 -1.860 4.681
H17 2.307 -3.082 3.293
H18 1.436 -0.143 3.167
H19 1.274 -2.442 1.140
H20 0.343 -2.026 -0.999
H21 -1.135 -1.290 -2.651
H22 -2.099 0.570 -3.849
H23 -3.542 2.575 -3.843
H24 -3.652 2.664 0.256
H25 -2.239 0.668 0.444
H26 3.318 0.858 1.867
H27 2.208 1.217 0.493
H28 3.969 1.087 0.224

Bonds of each atom but hydrogen, with their lengths:
C1: C2 1.332, H16 1.080, H17 1.082
C2: C1 1.332, C3 1.493, H18 1.084
C3: C2 1.493, S4 1.799, S13 1.854, H19 1.090
S4: C3 1.799, C5 1.749
C5: S4 1.749, C6 1.342, H20 1.081
C6: C5 1.342, C7 1.461, H21 1.084
C7: C6 1.461, C8 1.398, C12 1.398
C8: C7 1.398, C9 1.386, H22 1.081
C9: C8 1.386, N10 1.337, H23 1.082
N10: C9 1.337, C11 1.334
C11: N10 1.334, C12 1.390, H24 1.083
C12: C7 1.398, C11 1.390, H25 1.080
S13: C3 1.854, C14 1.792, O15 1.480
C14: S13 1.792, H26 1.088, H27 1.087, H28 1.087
O15: S13 1.480

Double bonds: C1=C2, C5=C6, S13=O15
Aromatic bonds: C7:C8, C7:C12, C8:C9, C9:N10, N10:C11, C11:C12

SMILES: C=C[C@@H](S/C=C\c1ccncc1)[S@](C)=O

Positions:
C1 0.107 0.368 -2.313
O2 -0.060 -0.052 -0.965
C3 0.118 0.932 -0.049
C4 0.093 0.736 1.273
C5 -0.106 -0.531 2.015
N6 -0.300 -1.656 1.280
O7 -0.094 -0.541 3.235
H8 -0.118 -0.491 -2.937
H9 1.132 0.690 -2.491
H10 -0.581 1.179 -2.550
H11 0.280 1.922 -0.460
H12 0.237 1.598 1.903
H13 -0.415 -2.519 1.780
H14 -0.292 -1.635 0.279

Bonds of each atom but hydrogen, with their lengths:
C1: O2 1.422, H8 1.085, H9 1.089, H10 1.090
O2: C1 1.422, C3 1.356
C3: O2 1.356, C4 1.337, H11 1.084
C4: C3 1.337, C5 1.482, H12 1.077
C5: C4 1.482, N6 1.358, O7 1.220
N6: C5 1.358, H13 1.004, H14 1.001
O7: C5 1.220

Double bonds: C3=C4, C5=O7

SMILES: CO/C=C\C(N)=O

Positions:
C1 0.914 -2.539 -1.864
Si2 1.312 -0.993 -0.907
C3 3.151 -0.697 -0.826
C4 0.439 0.473 -1.658
C5 0.708 -1.251 0.880
C6 -0.773 -1.255 0.936
O7 -1.484 -2.194 0.729
O8 -1.434 -0.054 1.176
N9 -0.598 1.042 1.443
C10 -1.308 2.087 1.609
C11 -2.809 2.119 1.518
C12 -3.334 3.457 1.776
N13 -3.724 4.525 1.985
H14 1.166 -2.422 -2.919
H15 1.470 -3.394 -1.478
H16 -0.148 -2.774 -1.790
H17 3.378 0.218 -0.279
H18 3.572 -0.602 -1.828
H19 3.663 -1.522 -0.329
H20 0.762 0.615 -2.691
H21 0.650 1.388 -1.106
H22 -0.642 0.323 -1.667
H23 1.038 -2.243 1.188
H24 1.144 -0.491 1.521
H25 -0.752 2.989 1.824
H26 -3.238 1.411 2.227
H27 -3.124 1.787 0.528

Bonds of each atom but hydrogen, with their lengths:
C1: Si2 1.861, H14 1.091, H15 1.090, H16 1.090
Si2: C1 1.861, C3 1.864, C4 1.864, C5 1.904
C3: Si2 1.864, H17 1.090, H18 1.091, H19 1.091
C4: Si2 1.864, H20 1.092, H21 1.089, H22 1.091
C5: Si2 1.904, C6 1.482, H23 1.090, H24 1.086
C6: C5 1.482, O7 1.196, O8 1.392
O7: C6 1.196
O8: C6 1.392, N9 1.404
N9: O8 1.404, C10 1.274
C10: N9 1.274, C11 1.504, H25 1.081
C11: C10 1.504, C12 1.460, H26 1.090, H27 1.091
C12: C11 1.460, N13 1.156
N13: C12 1.156

Double bonds: C6=O7, N9=C10
Triple bond: C12#N13

SMILES: C[Si](C)(C)CC(=O)O/N=C\CC#N

Positions:
O1 2.089 1.889 2.637
N2 2.236 0.827 2.061
O3 2.967 -0.081 2.444
C4 1.422 0.599 0.814
C5 2.144 -0.361 -0.120
O6 2.108 -1.702 0.307
C7 0.041 0.120 1.267
C8 -0.910 0.023 0.105
C9 -1.683 1.122 -0.266
C10 -2.553 1.054 -1.346
C11 -2.645 -0.131 -2.063
Cl12 -3.730 -0.231 -3.407
C13 -1.885 -1.240 -1.716
C14 -1.019 -1.156 -0.631
H15 1.350 1.584 0.355
H16 3.170 -0.015 -0.265
H17 1.635 -0.323 -1.081
H18 2.608 -1.738 1.128
H19 -0.340 0.827 2.003
H20 0.152 -0.851 1.746
H21 -1.614 2.041 0.302
H22 -3.158 1.903 -1.629
H23 -1.973 -2.153 -2.286
H24 -0.415 -2.011 -0.358

Bonds of each atom but hydrogen, with their lengths:
O1: N2 1.217
N2: O1 1.217, O3 1.227, C4 1.507
O3: N2 1.227
C4: N2 1.507, C5 1.522, C7 1.530, H15 1.089
C5: C4 1.522, O6 1.408, H16 1.092, H17 1.088
O6: C5 1.408, H18 0.962
C7: C4 1.530, C8 1.505, H19 1.089, H20 1.088
C8: C7 1.505, C9 1.394, C14 1.394
C9: C8 1.394, C10 1.388, H21 1.083
C10: C9 1.388, C11 1.388, H22 1.080
C11: C10 1.388, Cl12 1.730, C13 1.388
Cl12: C11 1.730
C13: C11 1.388, C14 1.391, H23 1.080
C14: C8 1.394, C13 1.391, H24 1.082

Double bond: O1=N2
Aromatic bonds: C8:C9, C8:C14, C9:C10, C10:C11, C11:C13, C13:C14

SMILES: O=[N+]([O-])[C@@H](CO)Cc1ccc(Cl)cc1